## Electron affinities of radicals, calculated (gas phase, 298.15 K, ±0.02 eV)

radical: anion; electron affinity (eV)
[NH]n1ccnn1: [NH-]n1ccnn1; 1.845
[NH]c1ccc(-n2ccnn2)cc1: [NH-]c1ccc(-n2ccnn2)cc1; 2.105
[NH]c1ccc(-c2cnn[nH]2)cc1: [NH-]c1ccc(-c2cnn[nH]2)cc1; 2.276
N#C[CH]n1ccnn1: N#C[CH-]n1ccnn1; 2.282
O=C(O)[CH]n1ccnn1: O=C(O)[CH-]n1ccnn1; 2.466
[O]n1ccnn1: [O-]n1ccnn1; 2.746
[S]c1cnn[nH]1: [S-]c1cnn[nH]1; 2.841
Nc1ccc(C2=CN=N[N]2)cc1: Nc1ccc(-c2cnn[n-]2)cc1; 3.048
Fc1ccc(C2=CN=N[N]2)cc1: Fc1ccc(-c2cnn[n-]2)cc1; 3.443
[O]C(=O)Cn1ccnn1: O=C([O-])Cn1ccnn1; 4.254